Bond dissociation enthalpy by substituent (computed, isolated molecules, 298.15 K, ±0.02 eV)

substituent: molecule | product | bond dissociation enthalpy (eV)
ethynyl: C#CCNC(=O)CCN | C#CC[NH] + NCC[C]=O | 4.255
isopropyl: CC(C)CNC(=O)CCN | CC(C)C[NH] + NCC[C]=O | 4.255
cyclopropyl: NCCC(=O)NCC1CC1 | NCC[C]=O + [NH]CC1CC1 | 4.249
propynyl: CC#CCNC(=O)CCN | CC#CC[NH] + NCC[C]=O | 4.244
mercapto: NCCC(=O)NCS | NCC[C]=O + [NH]CS | 4.270
amino: NCCC(=O)NCN | NCC[C]=O + [NH]CN | 4.263
dimethylamino: CN(C)CNC(=O)CCN | CN(C)C[NH] + NCC[C]=O | 4.281
benzyl: NCCC(=O)NCCc1ccccc1 | NCC[C]=O + [NH]CCc1ccccc1 | 4.339
aminomethyl: NCCNC(=O)CCN | [NH]CCN + NCC[C]=O | 4.229
nitro: NCCC(=O)NC[N+](=O)[O-] | NCC[C]=O + [NH]C[N+](=O)[O-] | 4.305
carboxy: NCCC(=O)NCC(=O)O | NCC[C]=O + [NH]CC(=O)O | 4.296
carbamoyl: NCCC(=O)NCC(N)=O | NCC[C]=O + [NH]CC(N)=O | 4.271

H: CCCc1cccs1 | CC[CH]c1cccs1 + [H] | 3.687
silyl: [SiH3]CCCc1cccs1 | [SiH3]CC[CH]c1cccs1 + [H] | 3.696
4-methoxyphenyl: COc1ccc(CCCc2cccs2)cc1 | COc1ccc(CC[CH]c2cccs2)cc1 + [H] | 3.686
difluoromethyl: FC(F)CCCc1cccs1 | FC(F)CC[CH]c1cccs1 + [H] | 3.697
hydroxy: OCCCc1cccs1 | OCC[CH]c1cccs1 + [H] | 3.711
fluoromethyl: FCCCCc1cccs1 | FCCC[CH]c1cccs1 + [H] | 3.675